Isomers (computed, isolated molecules, 298.15 K)

C10H14 (±0.8 kJ/mol):

isomer	relative enthalpy (kJ/mol)
C=CC/C=C\C=C/C(=C)C	24
C=CC/C=C/C=C\C(=C)C	18
C=CC/C=C\C=C\C(=C)C	5
C=CC/C=C/C=C/C(=C)C	0

C9H16N2O5S2 (±1.2 kJ/mol):

isomer	relative enthalpy (kJ/mol)
NS(=O)(=O)CCO[C@H]1[C@H]2SC[C@H](NCC(=O)O)[C@@H]12	19
NS(=O)(=O)CCO[C@H]1[C@H]2SC[C@@H](NCC(=O)O)[C@@H]12	0

C13H19N7O3S (±4 kJ/mol):

isomer	relative enthalpy (kJ/mol)
NN[C@H]1CSCC[C@H]1/C=N/C(=N/O)c1cn[nH]c1C(=O)C/C=N\O	208
C[C@]1(CCO)CNCS[C@H]1OCc1ncc(/N=N/c2nnco2)[nH]1	0

C5H5FN4OS (±2 kJ/mol):

isomer	relative enthalpy (kJ/mol)
C[C@](F)(COC#N)c1nnns1	54
CO[C@H](C#N)Sc1nnc(F)[nH]1	0

C8H12F2O (±0.9 kJ/mol):

isomer	relative enthalpy (kJ/mol)
COC[C@H]1C[C@H]1/C=C\C(F)F	9
COC[C@H]1C[C@@H]1/C=C\C(F)F	8
COC[C@H]1C[C@H]1/C=C/C(F)F	4
COC[C@H]1C[C@@H]1/C=C/C(F)F	0

C10H19N3O2SSi (±1.1 kJ/mol):

isomer	relative enthalpy (kJ/mol)
CC(C)COc1nsnc1/C=N\O[Si](C)(C)C	15
CC(C)COc1nsnc1/C=N/O[Si](C)(C)C	0

C6H8N2O2 (±0.8 kJ/mol):

isomer	relative enthalpy (kJ/mol)
CC(=O)OC/N=C\CC#N	13
CC(=O)OC/N=C/CC#N	0

C13H17BN4O5S (±1.4 kJ/mol):

isomer	relative enthalpy (kJ/mol)
CS(=O)(=O)[C@]1([C@H](O)c2ccncc2)CN(B(O)O)Cc2c[nH]nc21	11
CS(=O)(=O)[C@]1([C@@H](O)c2ccncc2)CN(B(O)O)Cc2c[nH]nc21	0